Computed forces (kcal/mol/Å, ±0.2) and positions (Å), distorted molecules. Atoms in the order of the SMILES, hydrogens last

COc1ccc([C@H]2CCC=C[C@@H]2[SiH3])cc1

Energy above the relaxed shape: 269.7 kcal/mol

33
forces, positions
C -121.9 -513.1 -18.1 1.315 -4.620 1.922
O -122.0 467.4 271.5 1.163 -3.602 2.366
C 92.1 -168.4 -114.1 0.445 -2.540 1.786
C -88.6 39.2 -135.9 0.511 -2.682 0.414
C 40.2 0.0 146.2 -0.033 -1.581 -0.478
C 14.5 21.5 88.4 -0.197 -0.335 0.103
C -115.3 -28.3 -87.0 -0.465 0.960 -0.526
C 30.5 -141.9 -20.7 -2.069 1.575 -0.246
C -100.6 -71.6 121.9 -2.568 2.535 -1.309
C 96.9 179.4 -48.2 -1.491 3.318 -1.507
C 75.0 57.4 -17.7 -0.196 3.206 -1.204
C -27.0 69.3 67.3 0.503 2.031 -0.572
Si 130.5 27.9 95.6 1.857 1.571 -1.625
C -31.8 30.4 -84.6 0.055 -0.227 1.585
C -16.9 105.3 207.6 0.456 -1.325 2.205
H -13.1 54.2 -31.5 1.617 -5.549 2.716
H 19.7 37.7 24.3 0.444 -5.257 1.348
H 212.6 -25.2 -200.3 1.972 -4.616 1.319
H 12.9 0.1 56.7 0.582 -3.494 -0.381
H -4.0 -11.0 -82.5 -0.009 -1.723 -1.467
H 20.7 -1.8 1.1 -0.753 0.715 -1.580
H -9.3 42.9 -31.4 -2.503 0.519 0.007
H 0.2 65.4 94.2 -1.824 1.784 0.693
H -32.4 -17.4 -41.4 -2.712 1.918 -2.131
H 49.2 -28.6 -42.3 -3.534 3.087 -0.817
H 10.6 -30.8 2.7 -1.738 4.363 -1.896
H -76.6 -59.9 16.3 0.708 4.147 -1.474
H 13.5 -23.6 -44.8 0.671 2.443 0.525
H -6.5 13.2 0.8 2.582 0.371 -1.025
H -36.2 -29.7 -104.9 1.625 1.050 -2.790
H -35.8 -24.2 -2.1 3.035 2.682 -1.688
H 7.9 -9.2 -31.2 -0.151 0.643 2.252
H 10.9 -26.4 -55.8 0.488 -1.096 3.383

Bond to hydrogen, length, relaxed length, force on H away from its neighbour:
C1–H16 1.259 1.084 -63.0
C1–H17 1.222 1.092 -45.1
C1–H18 0.892 1.091 292.0
C4–H19 1.139 1.078 -38.9
C5–H20 0.999 1.084 83.1
C7–H21 1.120 1.097 -6.0
C8–H22 1.169 1.091 -42.1
C8–H23 0.993 1.093 102.9
C9–H24 1.038 1.095 47.6
C9–H25 1.217 1.092 -69.2
C10–H26 1.142 1.082 -31.4
C11–H27 1.333 1.085 -97.6
C12–H28 1.184 1.099 -47.8
Si13–H29 1.525 1.476 -13.2
Si13–H30 1.297 1.478 112.6
Si13–H31 1.620 1.479 -42.5
C14–H32 1.115 1.082 -27.3
C15–H33 1.200 1.081 -59.5

COC(=O)CC(=O)C=[N+]=[N-]

Energy above the relaxed shape: 37.4 kcal/mol

16
forces, positions
C -16.9 6.7 19.4 -2.588 -1.348 0.408
O -12.8 -18.1 8.1 -1.302 -1.021 0.904
C 91.7 80.4 -5.4 -0.830 0.100 0.477
O -26.8 -39.9 14.3 -1.220 0.923 -0.341
C -32.6 100.0 -114.4 0.565 0.402 1.149
C -208.4 102.7 -27.0 1.813 0.250 0.114
O 190.6 -100.5 69.9 2.777 -0.208 0.448
C -136.0 35.6 -6.3 1.643 0.886 -1.174
N 42.7 3.1 -20.5 2.566 0.744 -2.008
N 27.6 -8.0 -26.6 3.493 0.659 -2.627
H 3.1 -14.0 -10.0 -3.258 -0.502 0.648
H -2.4 1.7 -5.0 -2.879 -2.241 0.956
H -9.0 -2.3 -16.4 -2.489 -1.524 -0.639
H 25.1 -71.6 95.1 0.725 -0.220 1.881
H 5.6 -49.3 -11.6 0.512 1.524 1.474
H 58.4 -26.6 36.4 0.628 1.326 -1.645

Bond to hydrogen, length, relaxed length, force on H away from its neighbour:
C1–H11 1.106 1.086 -14.8
C1–H12 1.087 1.084 -3.3
C1–H13 1.066 1.086 15.6
C5–H14 0.974 1.084 121.3
C5–H15 1.169 1.091 -50.8
C8–H16 1.202 1.075 -73.3